Calculated conformers (isolated molecules, atoms numbered as in the SMILES, hydrogens last, from a machine-learned potential, ±0.1 kcal/mol)

C1CN[C@H]2C[C@H]3CCC[C@H]3N[C@@H]2OC1:

| conformer | shape | relative energy (kcal/mol) |
| --- | --- | --- |
| 1 | differs in other angles | 0.00 |
| 2 | differs in other angles | 0.08 |
| 3 | differs in other angles | 0.24 |
| 4 | N3 on C4 equatorial; C7 on C6 equatorial; C9 on C10 axial; O13 on C12 equatorial | 2.67 |
| 5 | differs in other angles | 5.14 |

C1CN[C@H]2C[C@H]3CCC[C@@H]3N[C@@H]2OC1:

| conformer | shape | relative energy (kcal/mol) |
| --- | --- | --- |
| 1 | N3 on C4 equatorial; C7 on C6 equatorial; C9 on C10 equatorial; O13 on C12 equatorial | 0.00 |
| 2 | N3 on C4 equatorial; C7 on C6 equatorial; C9 on C10 equatorial; O13 on C12 equatorial | 0.28 |
| 3 | N3 on C4 equatorial; C7 on C6 equatorial; C9 on C10 equatorial; O13 on C12 equatorial | 0.84 |
| 4 | N3 on C4 equatorial; C7 on C6 equatorial; C9 on C10 equatorial; O13 on C12 equatorial | 1.53 |
| 5 | N3 on C4 equatorial; C7 on C6 equatorial; C9 on C10 equatorial; O13 on C12 equatorial | 1.97 |

C1CN[C@H]2N[C@H]3CNCC[C@H]3C[C@H]2NC1:

| conformer | shape | relative energy (kcal/mol) |
| --- | --- | --- |
| 1 | differs in other angles | 0.00 |
| 2 | differs in other angles | 0.25 |
| 3 | differs in other angles | 5.14 |
| 4 | differs in other angles | 7.04 |

C1CN[C@H]2N[C@H]3CNCC[C@H]3C[C@@H]2NC1:

| conformer | shape | relative energy (kcal/mol) |
| --- | --- | --- |
| 1 | N3 on C4 equatorial; C7 on C6 equatorial; C10 on C11 axial; N14 on C13 equatorial; N5 on C6 axial; C12 on C11 equatorial | 0.00 |
| 2 | N3 on C4 equatorial; C7 on C6 equatorial; C10 on C11 axial; N14 on C13 equatorial; N5 on C6 axial; C12 on C11 equatorial | 3.56 |
| 3 | differs in other angles | 4.85 |
| 4 | differs in other angles | 6.80 |
| 5 | differs in other angles | 7.07 |

C1CN[C@H]2C[C@H]3CCS[C@]32C1:

| conformer | shape | relative energy (kcal/mol) |
| --- | --- | --- |
| 1 | C5 on C4 equatorial; S9 on C10 axial; C6 on C10 equatorial | 0.00 |
| 2 | C5 on C4 equatorial; S9 on C10 axial; C6 on C10 equatorial | 2.61 |
| 3 | C5 on C4 equatorial; S9 on C10 axial; C6 on C10 equatorial | 3.99 |
| 4 | differs in other angles | 6.26 |

C1CN[C@H]2C[C@@H]3CCS[C@@]32C1:

| conformer | shape | relative energy (kcal/mol) |
| --- | --- | --- |
| 1 | differs in other angles | 0.00 |
| 2 | differs in other angles | 0.64 |
| 3 | C5 on C4 axial; S9 on C10 axial; C6 on C10 axial | 1.15 |
| 4 | differs in other angles | 1.36 |